# Conformers (computed, gas phase, atoms numbered as in the SMILES, hydrogens last, ±0.1 kcal/mol)

## CCSc1cccc(CS[C@@H]2C[C@H](CC)CN2)c1

conformer: shape | energy above the lowest (kcal/mol)
- 1: C1-C2-S3-C4 -70°; C2-S3-C4-C5 165°; C7-C8-C9-S10 84°; C8-C9-S10-C11 57°; C9-S10-C11-C12 -179° | 0.00
- 2: C1-C2-S3-C4 64°; C2-S3-C4-C5 69°; C7-C8-C9-S10 80°; C8-C9-S10-C11 59°; C9-S10-C11-C12 -179° | 0.78
- 3: C1-C2-S3-C4 64°; C2-S3-C4-C5 -114°; C7-C8-C9-S10 -102°; C8-C9-S10-C11 57°; C9-S10-C11-C12 -179° | 1.11
- 4: C1-C2-S3-C4 -64°; C2-S3-C4-C5 127°; C7-C8-C9-S10 67°; C8-C9-S10-C11 64°; C9-S10-C11-C12 -88° | 1.15
- 5: C1-C2-S3-C4 -64°; C2-S3-C4-C5 127°; C7-C8-C9-S10 81°; C8-C9-S10-C11 59°; C9-S10-C11-C12 -178° | 1.19

## c1cc(CC2CC2)cc(-c2ccncc2)c1

- 1: C2-C3-C4-C5 95°; C3-C4-C5-C6 86°; C8-C9-C10-C11 -142° | 0.00
- 2: C2-C3-C4-C5 86°; C3-C4-C5-C6 155°; C8-C9-C10-C11 143° | 0.04
- 3: C2-C3-C4-C5 78°; C3-C4-C5-C6 154°; C8-C9-C10-C11 -143° | 0.07
- 4: C2-C3-C4-C5 86°; C3-C4-C5-C6 -156°; C8-C9-C10-C11 -37° | 0.08
- 5: C2-C3-C4-C5 78°; C3-C4-C5-C6 -158°; C8-C9-C10-C11 37° | 0.19

## CC(=O)CNCCl

- 1: C1-C2-C4-N5 -166°; C2-C4-N5-C6 -163°; C4-N5-C6-Cl7 62° | 0.00
- 2: C1-C2-C4-N5 -163°; C2-C4-N5-C6 104°; C4-N5-C6-Cl7 -56° | 0.72
- 3: C1-C2-C4-N5 176°; C2-C4-N5-C6 70°; C4-N5-C6-Cl7 61° | 1.92
- 4: C1-C2-C4-N5 72°; C2-C4-N5-C6 77°; C4-N5-C6-Cl7 66° | 3.22
- 5: C1-C2-C4-N5 -174°; C2-C4-N5-C6 71°; C4-N5-C6-Cl7 79° | 4.34

## CC(=O)/C=C\c1cccc(S(C)(=O)=O)c1

- 1: C1-C2-C4-C5 174°; C4-C5-C6-C7 144°; C9-C10-S11-C12 -102° | 0.00
- 2: C1-C2-C4-C5 172°; C4-C5-C6-C7 -143°; C9-C10-S11-C12 106° | 0.03
- 3: C1-C2-C4-C5 -41°; C4-C5-C6-C7 147°; C9-C10-S11-C12 99° | 1.03
- 4: C1-C2-C4-C5 57°; C4-C5-C6-C7 35°; C9-C10-S11-C12 86° | 1.24

## C[S@@](=O)C[C@@H](CC=O)c1cccs1

- 1: C1-S2-C4-C5 -165°; S2-C4-C5-C6 -180°; C4-C5-C6-C7 -67°; C5-C6-C7-O8 -1°; C4-C5-C9-C10 106° | 0.00
- 2: C1-S2-C4-C5 180°; S2-C4-C5-C6 73°; C4-C5-C6-C7 -163°; C5-C6-C7-O8 11°; C4-C5-C9-C10 128° | 0.09
- 3: C1-S2-C4-C5 180°; S2-C4-C5-C6 56°; C4-C5-C6-C7 -85°; C5-C6-C7-O8 -23°; C4-C5-C9-C10 -91° | 0.46
- 4: C1-S2-C4-C5 -172°; S2-C4-C5-C6 173°; C4-C5-C6-C7 -166°; C5-C6-C7-O8 12°; C4-C5-C9-C10 122° | 0.53
- 5: C1-S2-C4-C5 -166°; S2-C4-C5-C6 178°; C4-C5-C6-C7 -66°; C5-C6-C7-O8 -1°; C4-C5-C9-C10 -61° | 1.35

## C[S@@](=O)C[C@H](CC=O)c1cccs1

- 1: C1-S2-C4-C5 -173°; S2-C4-C5-C6 75°; C4-C5-C6-C7 69°; C5-C6-C7-O8 2°; C4-C5-C9-C10 96° | 0.00
- 2: C1-S2-C4-C5 -173°; S2-C4-C5-C6 71°; C4-C5-C6-C7 67°; C5-C6-C7-O8 4°; C4-C5-C9-C10 -85° | 0.80
- 3: C1-S2-C4-C5 -169°; S2-C4-C5-C6 -53°; C4-C5-C6-C7 -54°; C5-C6-C7-O8 4°; C4-C5-C9-C10 52° | 1.08
- 4: C1-S2-C4-C5 -171°; S2-C4-C5-C6 73°; C4-C5-C6-C7 164°; C5-C6-C7-O8 -10°; C4-C5-C9-C10 87° | 1.61
- 5: C1-S2-C4-C5 -170°; S2-C4-C5-C6 -66°; C4-C5-C6-C7 166°; C5-C6-C7-O8 -10°; C4-C5-C9-C10 -128° | 1.64